Bond dissociation enthalpy by substituent (computed, gas phase, 298.15 K, ±0.6 kcal/mol)

substituent      molecule             product                       bond dissociation enthalpy (kcal/mol)
acetamido        CC(=O)NCCCCCBr       CC(=O)NCCC[CH]CBr + [H]       95.6
ethynyl          C#CCCCCCBr           C#CCCC[CH]CBr + [H]           95.8
hydroxymethyl    OCCCCCCBr            OCCCC[CH]CBr + [H]            95.9
fluoro           FCCCCCBr             FCCC[CH]CBr + [H]             95.9
nitro            O=[N+]([O-])CCCCCBr  O=[N+]([O-])CCC[CH]CBr + [H]  96.0
acetyl           CC(=O)CCCCCBr        CC(=O)CCC[CH]CBr + [H]        96.0
amino            NCCCCCBr             NCCC[CH]CBr + [H]             96.1
aminomethyl      NCCCCCCBr            NCCCC[CH]CBr + [H]            96.1
carboxy          O=C(O)CCCCCBr        O=C(O)CCC[CH]CBr + [H]        96.2
trifluoromethyl  FC(F)(F)CCCCCBr      FC(F)(F)CCC[CH]CBr + [H]      96.3
ethyl            CCCCCCCBr            CCCCC[CH]CBr + [H]            96.5
cyano            N#CCCCCCBr           N#CCCC[CH]CBr + [H]           96.7

substituent      molecule                         product                                 bond dissociation enthalpy (kcal/mol)
4-methoxyphenyl  COc1ccc(CN(C=O)C[Si](C)(C)C)cc1  [CH2]c1ccc(OC)cc1 + C[Si](C)(C)C[N]C=O  75.2
H                CN(C=O)C[Si](C)(C)C              [CH3] + C[Si](C)(C)C[N]C=O              85.3
trifluoromethyl  C[Si](C)(C)CN(C=O)CC(F)(F)F      C[Si](C)(C)C[N]C=O + [CH2]C(F)(F)F      86.7
2-oxopropyl      CC(=O)CCN(C=O)C[Si](C)(C)C       [CH2]CC(C)=O + C[Si](C)(C)C[N]C=O       87.2
methoxy          COCN(C=O)C[Si](C)(C)C            [CH2]OC + C[Si](C)(C)C[N]C=O            87.2
fluoro           C[Si](C)(C)CN(C=O)CF             C[Si](C)(C)C[N]C=O + [CH2]F             92.4